Heats of reaction, calculated (isolated molecules, 298.15 K, ±0.02 eV)

reaction: type; ΔH (eV); Gibbs energy of reaction (eV)
COOCF + ClCl -> COOC(F)Cl + Cl: chlorination of a saturated carbon; -1.238; -1.213
COOCF + ClCl -> FCOOCCl + Cl: chlorination of a saturated carbon; -1.293; -1.270
COOCF + [H][H] -> CO + OCF: reduction of the peroxide with hydrogen; -2.959; -3.108
COOCN + ClCl -> COOC(N)Cl + Cl: chlorination of a saturated carbon; -1.364; -1.329
COOCN + [H][H] -> CO + NCO: reduction of the peroxide with hydrogen; -2.877; -3.023
COOCN + ClCl -> NCOOCCl + Cl: chlorination of a saturated carbon; -1.370; -1.336